A relaxed molecule: calculated positions (Å); atoms in the order of the SMILES, hydrogens last

# C=CCc1ccc(CN)[nH]1

C1: at (-2.689, 1.517, -1.629)
C2: at (-2.312, 1.387, -0.357)
C3: at (-2.205, 0.072, 0.357)
C4: at (-0.809, -0.210, 0.810)
C5: at (-0.313, -0.639, 2.018)
C6: at (1.095, -0.799, 1.873)
C7: at (1.416, -0.451, 0.583)
C8: at (2.722, -0.353, -0.126)
N9: at (2.566, -0.775, -1.521)
N10: at (0.255, -0.095, -0.048)
H11: at (-2.965, 0.653, -2.220)
H12: at (-2.737, 2.484, -2.107)
H13: at (-2.032, 2.267, 0.213)
H14: at (-2.566, -0.722, -0.300)
H15: at (-2.844, 0.073, 1.242)
H16: at (-0.901, -0.827, 2.900)
H17: at (1.793, -1.119, 2.628)
H18: at (3.063, 0.685, -0.144)
H19: at (3.465, -0.925, 0.438)
H20: at (2.365, -1.766, -1.559)
H21: at (3.424, -0.626, -2.033)
H22: at (0.209, 0.173, -1.016)